Isomers (computed, gas phase, 298.15 K):

C17H27N3O2S2 (±1.4 kJ/mol):

isomer	relative enthalpy (kJ/mol)
CC(C)(C)[C@H]1CC[C@H]2SCN[C@H](S(=O)(=O)Nc3ccccc3N)[C@@H]21	0.0
CC(C)(C)[C@H]1CC[C@@H]2SCN[C@H](S(=O)(=O)Nc3ccccc3N)[C@H]12	22.1
CC(C)(C)[C@H]1CC[C@H]2SCN[C@H](S(=O)(=O)Nc3ccccc3N)[C@H]21	29.7
CC(C)(C)[C@H]1CC[C@H]2SCN[C@@H](S(=O)(=O)Nc3ccccc3N)[C@H]21	56.7

C17H29N5O (±1.4 kJ/mol):

isomer	relative enthalpy (kJ/mol)
CC[C@H]1CC[C@H]2CC[C@@H](N(C)C)CN(/C=N/c3conn3)C[C@@H]21	0.0
CC[C@H]1CC[C@H]2CC[C@@H](N(C)C)CN(/C=N/c3conn3)C[C@H]21	14.4
CC[C@H]1CC[C@H]2CC[C@@H](N(C)C)CN(/C=N\c3conn3)C[C@@H]21	26.1
CC[C@H]1CC[C@H]2CC[C@H](N(C)C)CN(/C=N\c3conn3)C[C@@H]21	27.5

C10H10 (±0.8 kJ/mol):

isomer	relative enthalpy (kJ/mol)
C=C/C=C/c1ccccc1	0.0
C=C/C=C\c1ccccc1	10.4

C4H6F3N (±0.8 kJ/mol):

isomer	relative enthalpy (kJ/mol)
C/N=C(\C)C(F)(F)F	0.0
C/N=C(/C)C(F)(F)F	6.7

C14H15N (±1 kJ/mol):

isomer	relative enthalpy (kJ/mol)
Cc1ccc(/C=C/[C@H]2C[C@H]2CC#N)cc1	0.0
Cc1ccc(/C=C\[C@H]2C[C@@H]2CC#N)cc1	1.1
Cc1ccc(/C=C/[C@H]2C[C@@H]2CC#N)cc1	1.3
Cc1ccc(/C=C\[C@H]2C[C@H]2CC#N)cc1	5.7

C14H17F3 (±3 kJ/mol):

isomer	relative enthalpy (kJ/mol)
FC(F)(F)[C@H]1CCC[C@@H](Cc2ccccc2)C1	0.0
FC(F)(F)[C@@H]1CC[C@@H](Cc2ccccc2)CC1	0.1
Cc1ccc([C@@H]2CC[C@H](C(F)(F)F)CC2)cc1	3.4
C[C@@H]1CC[C@@H](c2ccc(C(F)(F)F)cc2)CC1	10.2
CC(C)(C)C/C=C/c1cccc(C(F)(F)F)c1	72.2
CC(C)(C)/C=C/Cc1ccc(C(F)(F)F)cc1	82.6

C9H10O4 (±2 kJ/mol):

isomer	relative enthalpy (kJ/mol)
O=C1OC[C@H](CO)[C@H]1c1ccco1	0.0
C#CC[C@H]1C(=O)OC[C@@H]1CC(=O)O	19.3
CC#C[C@H]1COC(=O)[C@@H]1C(=O)OC	62.9
COc1ccc([C@H]2OCOO2)cc1	284.6

C20H36N2 (±4 kJ/mol):

isomer	relative enthalpy (kJ/mol)
C[C@H]([C@H]1C[C@H]2CCC[C@@H]2[C@H]2CCCC[C@@H]21)[C@@H]1CNCCCN1	0.0
C1C[C@H]2CCCN(CCC[C@@H]3CC[C@H]4CCC[C@@H]4N3)C[C@H]2C1	17.5